## Dissociation curves, computed (isolated molecules, molecules kept rigid in the shapes that they have in contact, zero with the same shapes far apart, ±0.1 kcal/mol)

### hydrogen sulfide (S) and cyclopentane (C1CCCC1), S···C

{"distance_angstrom": 3.47, "energy_kcal_per_mol": -0.6}
{"distance_angstrom": 3.67, "energy_kcal_per_mol": -1.5}
{"distance_angstrom": 3.87, "energy_kcal_per_mol": -1.7}
{"distance_angstrom": 4.07, "energy_kcal_per_mol": -1.6}
{"distance_angstrom": 4.27, "energy_kcal_per_mol": -1.4}
{"distance_angstrom": 4.57, "energy_kcal_per_mol": -1.0}
{"distance_angstrom": 4.87, "energy_kcal_per_mol": -0.7}
{"distance_angstrom": 5.37, "energy_kcal_per_mol": -0.4}
{"distance_angstrom": 5.87, "energy_kcal_per_mol": -0.2}
{"distance_angstrom": 6.87, "energy_kcal_per_mol": -0.1}
{"distance_angstrom": 7.87, "energy_kcal_per_mol": 0.0}
{"distance_angstrom": 9.87, "energy_kcal_per_mol": 0.0}

### aniline (Nc1ccccc1) and cyclopentadiene (C1=CCC=C1), C···C

{"distance_angstrom": 3.08, "energy_kcal_per_mol": -2.3}
{"distance_angstrom": 3.28, "energy_kcal_per_mol": -4.6}
{"distance_angstrom": 3.48, "energy_kcal_per_mol": -5.2}
{"distance_angstrom": 3.68, "energy_kcal_per_mol": -4.9}
{"distance_angstrom": 3.88, "energy_kcal_per_mol": -4.3}
{"distance_angstrom": 4.18, "energy_kcal_per_mol": -3.2}
{"distance_angstrom": 4.48, "energy_kcal_per_mol": -2.4}
{"distance_angstrom": 4.98, "energy_kcal_per_mol": -1.4}
{"distance_angstrom": 5.48, "energy_kcal_per_mol": -0.8}
{"distance_angstrom": 6.48, "energy_kcal_per_mol": -0.3}
{"distance_angstrom": 7.48, "energy_kcal_per_mol": -0.1}
{"distance_angstrom": 9.48, "energy_kcal_per_mol": 0.0}

### NC[C@@H](F)Cl and ethylene oxide (C1CO1), H···O

{"distance_angstrom": 1.70, "energy_kcal_per_mol": -1.4}
{"distance_angstrom": 1.90, "energy_kcal_per_mol": -4.3}
{"distance_angstrom": 2.10, "energy_kcal_per_mol": -5.0}
{"distance_angstrom": 2.30, "energy_kcal_per_mol": -4.6}
{"distance_angstrom": 2.50, "energy_kcal_per_mol": -4.0}
{"distance_angstrom": 2.80, "energy_kcal_per_mol": -3.0}
{"distance_angstrom": 3.10, "energy_kcal_per_mol": -2.2}
{"distance_angstrom": 3.60, "energy_kcal_per_mol": -1.3}
{"distance_angstrom": 4.10, "energy_kcal_per_mol": -0.8}
{"distance_angstrom": 5.10, "energy_kcal_per_mol": -0.4}
{"distance_angstrom": 6.10, "energy_kcal_per_mol": -0.2}
{"distance_angstrom": 8.10, "energy_kcal_per_mol": -0.1}

### NC/C=C/CCl and thiophene (c1ccsc1), Cl···C

{"distance_angstrom": 3.40, "energy_kcal_per_mol": -4.1}
{"distance_angstrom": 3.60, "energy_kcal_per_mol": -4.9}
{"distance_angstrom": 3.80, "energy_kcal_per_mol": -5.2}
{"distance_angstrom": 4.00, "energy_kcal_per_mol": -5.0}
{"distance_angstrom": 4.20, "energy_kcal_per_mol": -4.7}
{"distance_angstrom": 4.50, "energy_kcal_per_mol": -4.0}
{"distance_angstrom": 4.80, "energy_kcal_per_mol": -3.4}
{"distance_angstrom": 5.30, "energy_kcal_per_mol": -2.3}
{"distance_angstrom": 5.80, "energy_kcal_per_mol": -1.5}
{"distance_angstrom": 6.80, "energy_kcal_per_mol": -0.5}
{"distance_angstrom": 7.80, "energy_kcal_per_mol": -0.1}
{"distance_angstrom": 9.80, "energy_kcal_per_mol": 0.0}

### N/C=C/S and benzonitrile (N#Cc1ccccc1), S···H

{"distance_angstrom": 2.47, "energy_kcal_per_mol": -3.9}
{"distance_angstrom": 2.67, "energy_kcal_per_mol": -6.5}
{"distance_angstrom": 2.87, "energy_kcal_per_mol": -7.1}
{"distance_angstrom": 3.07, "energy_kcal_per_mol": -6.8}
{"distance_angstrom": 3.27, "energy_kcal_per_mol": -6.1}
{"distance_angstrom": 3.57, "energy_kcal_per_mol": -4.9}
{"distance_angstrom": 3.87, "energy_kcal_per_mol": -3.8}
{"distance_angstrom": 4.37, "energy_kcal_per_mol": -2.5}
{"distance_angstrom": 4.87, "energy_kcal_per_mol": -1.7}
{"distance_angstrom": 5.87, "energy_kcal_per_mol": -0.9}
{"distance_angstrom": 6.87, "energy_kcal_per_mol": -0.5}
{"distance_angstrom": 8.87, "energy_kcal_per_mol": -0.2}

### O=CCC(=O)F and acetaldehyde (CC=O), C···O

{"distance_angstrom": 2.50, "energy_kcal_per_mol": -5.0}
{"distance_angstrom": 2.70, "energy_kcal_per_mol": -7.1}
{"distance_angstrom": 2.90, "energy_kcal_per_mol": -7.6}
{"distance_angstrom": 3.10, "energy_kcal_per_mol": -7.3}
{"distance_angstrom": 3.30, "energy_kcal_per_mol": -6.7}
{"distance_angstrom": 3.60, "energy_kcal_per_mol": -5.5}
{"distance_angstrom": 3.90, "energy_kcal_per_mol": -4.4}
{"distance_angstrom": 4.40, "energy_kcal_per_mol": -3.0}
{"distance_angstrom": 4.90, "energy_kcal_per_mol": -2.1}
{"distance_angstrom": 5.90, "energy_kcal_per_mol": -1.1}
{"distance_angstrom": 6.90, "energy_kcal_per_mol": -0.6}
{"distance_angstrom": 8.90, "energy_kcal_per_mol": -0.3}